## Isomers of C54 with a closed shell (from a machine-learned potential, ±17 kJ/mol), calculated

| cage | pairs of pentagons that share an edge | roundness (shortest over longest axis) | energy above the lowest C54 cage with a closed shell (kJ/mol) |
| --- | --- | --- | --- |
| C54 no. 308 | 8 | 0.73 | 394 |
| C54 no. 291 | 10 | 0.65 | 556 |
| C54 no. 31 | 14 | 0.52 | 932 |
| C54 no. 442 | 8 | 0.74 | 351 |
| C54 no. 365 | 7 | 0.77 | 225 |
| C54 no. 357 | 7 | 0.83 | 213 |
| C54 no. 221 | 9 | 0.65 | 445 |
| C54 no. 528 | 7 | 0.85 | 274 |
| C54 no. 395 | 10 | 0.66 | 643 |
| C54 no. 388 | 8 | 0.76 | 342 |
| C54 no. 227 | 9 | 0.68 | 456 |
| C54 no. 201 | 10 | 0.64 | 611 |